Calculated conformers (isolated molecules, atoms numbered as in the SMILES, hydrogens last, ±0.4 kJ/mol)

C=C[C@H](Cl)O/C=C/c1cccs1

conformer: shape | ΔE (kJ/mol)
1: C1-C2-C3-Cl4 -111°; C2-C3-O5-C6 -165°; C3-O5-C6-C7 -7°; C6-C7-C8-C9 174° | 0.00
2: C1-C2-C3-Cl4 -112°; C2-C3-O5-C6 -171°; C3-O5-C6-C7 170°; C6-C7-C8-C9 175° | 1.51
3: C1-C2-C3-Cl4 123°; C2-C3-O5-C6 -169°; C3-O5-C6-C7 171°; C6-C7-C8-C9 176° | 1.73
4: C1-C2-C3-Cl4 -9°; C2-C3-O5-C6 -161°; C3-O5-C6-C7 -7°; C6-C7-C8-C9 175° | 4.05
5: C1-C2-C3-Cl4 -8°; C2-C3-O5-C6 57°; C3-O5-C6-C7 -173°; C6-C7-C8-C9 -180° | 5.03

C=C[C@H](Cl)O/C=C\c1cccs1

1: C1-C2-C3-Cl4 130°; C2-C3-O5-C6 -165°; C3-O5-C6-C7 -176°; C6-C7-C8-C9 9° | 0.00
2: C1-C2-C3-Cl4 -114°; C2-C3-O5-C6 -170°; C3-O5-C6-C7 172°; C6-C7-C8-C9 1° | 0.26
3: C1-C2-C3-Cl4 116°; C2-C3-O5-C6 -174°; C3-O5-C6-C7 164°; C6-C7-C8-C9 -7° | 1.97
4: C1-C2-C3-Cl4 136°; C2-C3-O5-C6 65°; C3-O5-C6-C7 -163°; C6-C7-C8-C9 -2° | 3.15

CS[C@H]1CC[C@H](C(C)=O)[C@H]1CCO

1: C1-S2-C3-C4 157°; C5-C6-C7-C8 75°; C6-C10-C11-C12 -63°; C10-C11-C12-O13 -61°; C11-C12-O13-H31 77°; hydrogen bond O13-H···O9 1.99 Å | 0.00
2: C1-S2-C3-C4 180°; C5-C6-C7-C8 161°; C6-C10-C11-C12 -74°; C10-C11-C12-O13 -59°; C11-C12-O13-H31 -172° | 10.11
3: C1-S2-C3-C4 71°; C5-C6-C7-C8 80°; C6-C10-C11-C12 -179°; C10-C11-C12-O13 176°; C11-C12-O13-H31 176° | 11.88
4: C1-S2-C3-C4 70°; C5-C6-C7-C8 135°; C6-C10-C11-C12 177°; C10-C11-C12-O13 58°; C11-C12-O13-H31 179° | 12.05
5: C1-S2-C3-C4 155°; C5-C6-C7-C8 -39°; C6-C10-C11-C12 -59°; C10-C11-C12-O13 82°; C11-C12-O13-H31 -87°; hydrogen bond O13-H···O9 1.86 Å | 12.36

CS[C@H]1CC[C@@H](C(C)=O)[C@H]1CCO

1: C1-S2-C3-C4 178°; C5-C6-C7-C8 -19°; C6-C10-C11-C12 -66°; C10-C11-C12-O13 -53°; C11-C12-O13-H31 81°; hydrogen bond O13-H···O9 1.97 Å | 0.00
2: C1-S2-C3-C4 63°; C5-C6-C7-C8 179°; C6-C10-C11-C12 -148°; C10-C11-C12-O13 66°; C11-C12-O13-H31 -173° | 0.73
3: C1-S2-C3-C4 83°; C5-C6-C7-C8 -131°; C6-C10-C11-C12 -169°; C10-C11-C12-O13 -62°; C11-C12-O13-H31 -33° | 2.86
4: C1-S2-C3-C4 69°; C5-C6-C7-C8 -19°; C6-C10-C11-C12 -63°; C10-C11-C12-O13 -56°; C11-C12-O13-H31 79°; hydrogen bond O13-H···O9 1.95 Å | 5.22
5: C1-S2-C3-C4 67°; C5-C6-C7-C8 -149°; C6-C10-C11-C12 72°; C10-C11-C12-O13 -57°; C11-C12-O13-H31 -36°; hydrogen bond O13-H···O9 1.91 Å | 5.37

CS[C@H]1CC[C@@H](C(C)=O)[C@@H]1CCO

1: C1-S2-C3-C4 -73°; C5-C6-C7-C8 -74°; C6-C10-C11-C12 66°; C10-C11-C12-O13 59°; C11-C12-O13-H31 -78°; hydrogen bond O13-H···O9 2.00 Å | 0.00
2: C1-S2-C3-C4 68°; C5-C6-C7-C8 -73°; C6-C10-C11-C12 63°; C10-C11-C12-O13 61°; C11-C12-O13-H31 -75°; hydrogen bond O13-H···O9 2.01 Å | 2.53
3: C1-S2-C3-C4 -54°; C5-C6-C7-C8 -87°; C6-C10-C11-C12 -176°; C10-C11-C12-O13 -56°; C11-C12-O13-H31 83° | 3.32
4: C1-S2-C3-C4 -56°; C5-C6-C7-C8 35°; C6-C10-C11-C12 66°; C10-C11-C12-O13 -76°; C11-C12-O13-H31 84°; hydrogen bond O13-H···O9 1.89 Å | 8.26
5: C1-S2-C3-C4 180°; C5-C6-C7-C8 -23°; C6-C10-C11-C12 66°; C10-C11-C12-O13 57°; C11-C12-O13-H31 -79°; hydrogen bond O13-H···O9 2.05 Å | 9.61

COCCOC

1: C1-O2-C3-C4 -180°; O2-C3-C4-O5 -179°; C3-C4-O5-C6 -179° | 0.00
2: C1-O2-C3-C4 176°; O2-C3-C4-O5 -75°; C3-C4-O5-C6 176° | 1.42
3: C1-O2-C3-C4 -180°; O2-C3-C4-O5 -73°; C3-C4-O5-C6 85° | 1.96
4: C1-O2-C3-C4 178°; O2-C3-C4-O5 -179°; C3-C4-O5-C6 -83° | 5.56
5: C1-O2-C3-C4 -74°; O2-C3-C4-O5 -67°; C3-C4-O5-C6 178° | 6.80